Computed reaction enthalpies from bond strengths (isolated molecules, 298.15 K, bond dissociation enthalpies in kJ/mol, machine-learned potential, ±2 kJ/mol)

C#CC1CCCC(Cl)N1 + BrBr (bromine) → Br (hydrogen bromide) + C#CC1CCCC(Cl)(Br)N1: ΔH -43 kJ/mol
  broken: H-C in C#CC1CCCC(Cl)N1 399, Br-Br in BrBr (bromine) 192
  formed: H-Br in Br (hydrogen bromide) 365, C-Br in C#CC1CCCC(Cl)(Br)N1 269

NCN1CCN(Cl)CC1 + Cl (hydrogen chloride) → ClCN1CCN(Cl)CC1 + N (ammonia): ΔH -15 kJ/mol
  broken: C-N in NCN1CCN(Cl)CC1 343, Cl-H in Cl (hydrogen chloride) 431
  formed: C-Cl in ClCN1CCN(Cl)CC1 340, N-H in N (ammonia) 449

COCCCCC#N + O (water) → N#CCCCCOO + C (methane): ΔH 217 kJ/mol
  broken: O-C in COCCCCC#N 352, O-H in O (water) 496
  formed: O-O in N#CCCCCOO 193, C-H in C (methane) 438

C#Cc1coc(C#N)n1 + BrBr (bromine) → C#CBr (bromoacetylene) + N#Cc1nc(Br)co1: ΔH 44 kJ/mol
  broken: C-C in C#Cc1coc(C#N)n1 606, Br-Br in BrBr (bromine) 192
  formed: C-Br in C#CBr (bromoacetylene) 399, C-Br in N#Cc1nc(Br)co1 355